**Computed bonds broken and formed (gas phase, 298.15 K, bond dissociation enthalpies in kJ/mol, from a machine-learned potential, ±2 kJ/mol)**

N#CC(=O)c1nnsn1 + hydrogen, [H][H] -> N#CC=O + c1nnsn1; broken C-C in N#CC(=O)c1nnsn1 407, H-H in hydrogen, [H][H] 435; formed C-H in N#CC=O 380, C-H in c1nnsn1 489; ΔH 842 - 869 = -27 kJ/mol

N#CC(F)(F)C1COC1 + chlorine, ClCl -> hydrogen chloride, Cl + N#CC(F)(F)C1(Cl)COC1; broken H-C in N#CC(F)(F)C1COC1 431, Cl-Cl in chlorine, ClCl 242; formed H-Cl in hydrogen chloride, Cl 431, C-Cl in N#CC(F)(F)C1(Cl)COC1 353; ΔH 673 - 784 = -111 kJ/mol